Conformers of NCc1cc2ccc(Cl)cc2o1, calculated (gas phase, atoms numbered as in the SMILES, hydrogens last, ±0.4 kJ/mol):

| conformer | shape | energy above the lowest (kJ/mol) |
| --- | --- | --- |
| 1 | H13-N1-C2-C3 60°; N1-C2-C3-C4 113° | 0.0 |
| 2 | H13-N1-C2-C3 -71°; N1-C2-C3-C4 -12° | 2.7 |
| 3 | H13-N1-C2-C3 62°; N1-C2-C3-C4 70° | 9.8 |